# Calculated reaction enthalpies from bond strengths (gas phase, 298.15 K, bond dissociation enthalpies in kJ/mol, from a machine-learned potential, ±2 kJ/mol)

OB(O)c1ccoc1 + hydrogen fluoride (F) -> OB(O)c1cocc1F + hydrogen ([H][H])
Broken: C-H in OB(O)c1ccoc1 497, F-H in hydrogen fluoride (F) 570
Formed: C-F in OB(O)c1cocc1F 536, H-H in hydrogen ([H][H]) 435
ΔH = 1067 - 971 = 96 kJ/mol

CC(C)(C)N1CCC(C=O)C1 + chloromethane (CCl) -> CN1CCC(C=O)C1 + CC(C)(C)Cl
Broken: N-C in CC(C)(C)N1CCC(C=O)C1 315, C-Cl in chloromethane (CCl) 350
Formed: N-C in CN1CCC(C=O)C1 325, C-Cl in CC(C)(C)Cl 357
ΔH = 665 - 682 = -17 kJ/mol